Conformers, calculated (gas phase, atoms numbered as in the SMILES, hydrogens last, from a machine-learned potential, ±0.004 eV):

Cc1nnnc([C@@H](C)C[C@@H]2N[C@H](C(=O)O)C[C@]2(NN)C(F)F)c1C

conformer	shape	energy above the lowest (eV)
1	N5-C6-C7-C8 -28°; C6-C7-C9-C10 169°; C7-C9-C10-N11 -63°; N11-C12-C13-O14 -23°; C12-C13-O15-H37 177°	0.000
2	N5-C6-C7-C8 -19°; C6-C7-C9-C10 -69°; C7-C9-C10-N11 -145°; N11-C12-C13-O14 -18°; C12-C13-O15-H37 177°; hydrogen bond N11-H···O14 2.22 Å	0.080
3	N5-C6-C7-C8 102°; C6-C7-C9-C10 46°; C7-C9-C10-N11 -171°; N11-C12-C13-O14 -13°; C12-C13-O15-H37 178°; hydrogen bond N11-H···O14 2.21 Å	0.147
4	N5-C6-C7-C8 -41°; C6-C7-C9-C10 175°; C7-C9-C10-N11 -61°; N11-C12-C13-O14 -165°; C12-C13-O15-H37 179°	0.181
5	N5-C6-C7-C8 -82°; C6-C7-C9-C10 172°; C7-C9-C10-N11 -61°; N11-C12-C13-O14 -171°; C12-C13-O15-H37 180°	0.191

Cc1nnnc(/C=N\O)c1NN

conformer	shape	energy above the lowest (eV)
1	N5-C6-C7-N8 130°; C7-N8-O9-H17 -173°; C6-C10-N11-N12 -24°; C10-N11-N12-H19 80°; hydrogen bond N12-H···O9 2.21 Å	0.000
2	N5-C6-C7-N8 -129°; C7-N8-O9-H17 178°; C6-C10-N11-N12 -127°; C10-N11-N12-H19 -85°	0.081
3	N5-C6-C7-N8 136°; C7-N8-O9-H17 -176°; C6-C10-N11-N12 -126°; C10-N11-N12-H19 -88°; hydrogen bond N11-H···O9 2.10 Å	0.093

Cc1nnnc(N)c1S(=O)(=O)N[C@@H]1CSCc2ccccc21

conformer	shape	energy above the lowest (eV)
1	N5-C6-N7-H26 -5°; C6-C8-S9-O10 -130°; C8-S9-N12-C13 -78°; S9-N12-C13-C14 -90°; hydrogen bond N7-H···O11 1.93 Å	0.000
2	N5-C6-N7-H26 -156°; C6-C8-S9-O10 -175°; C8-S9-N12-C13 65°; S9-N12-C13-C14 -102°; hydrogen bond N7-H···O11 2.03 Å	0.034
3	N5-C6-N7-H26 12°; C6-C8-S9-O10 173°; C8-S9-N12-C13 -70°; S9-N12-C13-C14 -97°; hydrogen bond N7-H···O11 2.01 Å	0.091
4	N5-C6-N7-H26 -9°; C6-C8-S9-O10 -10°; C8-S9-N12-C13 -77°; S9-N12-C13-C14 -91°; hydrogen bond N7-H···O10 1.94 Å	0.163

Cc1nnnc(S)c1C(F)F

conformer	shape	energy above the lowest (eV)
1	N5-C6-S7-H15 -2°; C6-C8-C9-F10 -129°	0.000
2	N5-C6-S7-H15 0°; C6-C8-C9-F10 59°	0.041
3	N5-C6-S7-H15 -179°; C6-C8-C9-F10 58°	0.080
4	N5-C6-S7-H15 158°; C6-C8-C9-F10 -158°	0.109

16
Cc1nnnc(S)c1C(F)F conformer 1, 0.000 eV
C -0.3848 -1.4705 -1.6094
C -0.3639 -0.1219 -0.9664
N -0.8307 0.8856 -1.7209
N -0.8431 2.1187 -1.2555
N -0.4258 2.4105 -0.0425
C 0.0422 1.4336 0.7499
S 0.5553 1.9270 2.3512
C 0.1085 0.1154 0.3201
C 0.6474 -0.9753 1.1977
F 1.5963 -1.6857 0.5389
F -0.3421 -1.8432 1.5317
H -0.7581 -2.2281 -0.9247
H 0.6240 -1.7576 -1.9023
H -1.0112 -1.4240 -2.4942
H 0.2959 3.2170 2.1072
H 1.0903 -0.6015 2.1193

16
Cc1nnnc(S)c1C(F)F conformer 2, 0.041 eV
C -1.6669 0.8684 -1.2206
C -0.7149 -0.1905 -0.7537
N -0.8434 -1.3812 -1.3631
N -0.0589 -2.3829 -1.0264
N 0.8720 -2.2613 -0.1038
C 1.0413 -1.0895 0.5302
S 2.3090 -1.0477 1.7270
C 0.2387 0.0113 0.2319
C 0.3894 1.3324 0.9237
F 1.6442 1.8168 0.7404
F 0.2114 1.1842 2.2611
H -1.1333 1.7251 -1.6307
H -2.2963 1.2201 -0.4039
H -2.2996 0.4455 -1.9939
H 2.6220 -2.3317 1.5103
H -0.3150 2.0810 0.5714

16
Cc1nnnc(S)c1C(F)F conformer 3, 0.080 eV
C 1.7318 0.2124 1.3214
C 0.9323 0.5682 0.1041
N 1.4711 1.5274 -0.6648
N 0.8550 1.9180 -1.7626
N -0.2999 1.4093 -2.1272
C -0.8835 0.4524 -1.3870
S -2.4069 -0.0320 -2.0821
C -0.2762 -0.0301 -0.2280
C -0.8568 -1.1141 0.6275
F -1.0522 -2.2448 -0.1019
F -2.0732 -0.7434 1.1106
H 2.0755 -0.8208 1.2788
H 1.1468 0.3391 2.2314
H 2.5966 0.8662 1.3646
H -2.7345 -0.9387 -1.1585
H -0.2260 -1.3692 1.4737

16
Cc1nnnc(S)c1C(F)F conformer 4, 0.109 eV
C 1.2041 -1.6126 -0.8802
C 0.6121 -0.2387 -0.8695
N 0.8657 0.4888 -1.9708
N 0.4174 1.7218 -2.0838
N -0.4034 2.2397 -1.1952
C -0.7157 1.5387 -0.0986
S -1.8579 2.3852 0.9291
C -0.1461 0.2975 0.1680
C -0.3701 -0.3601 1.4970
F 0.5823 -1.2767 1.7727
F -1.5697 -1.0094 1.5069
H 2.0832 -1.6533 -0.2396
H 0.4971 -2.3535 -0.5167
H 1.4989 -1.8440 -1.8989
H -2.3191 1.3075 1.5728
H -0.3788 0.3690 2.3069